**Bond strengths of CN(C)CNS(=O)(=O)c1cccc(N(C)C)c1 (calculated, isolated molecules, 298.15 K, ±3 kJ/mol)**

| bond | radicals formed | bond dissociation enthalpy (kJ/mol) |
| --- | --- | --- |
| C-H | CN(C)CNS(=O)(=O)c1[c]ccc(N(C)C)c1 + hydrogen atom ([H]) | 482.0 |
| C-H | CN(C)CNS(=O)(=O)c1[c]c(N(C)C)ccc1 + hydrogen atom ([H]) | 471.8 |
| C-H | CN(C)CNS(=O)(=O)c1c[c]cc(N(C)C)c1 + hydrogen atom ([H]) | 470.7 |
| C-H | CN(C)CNS(=O)(=O)c1cc[c]c(N(C)C)c1 + hydrogen atom ([H]) | 467.1 |
| N-H | CN(C)C[N]S(=O)(=O)c1cccc(N(C)C)c1 + hydrogen atom ([H]) | 428.6 |
| C-N | CN(C)CNS(=O)(=O)c1c[c]ccc1 + C[N]C | 401.8 |
| C-H | [CH2]N(C)CNS(=O)(=O)c1cccc(N(C)C)c1 + hydrogen atom ([H]) | 387.3 |
| C-H | CN(C)[CH]NS(=O)(=O)c1cccc(N(C)C)c1 + hydrogen atom ([H]) | 383.0 |
| C-H | [CH2]N(C)c1cccc(S(=O)(=O)NCN(C)C)c1 + hydrogen atom ([H]) | 379.1 |
| C-S | CN(C)CN[S](=O)=O + CN(C)c1c[c]ccc1 | 358.5 |
| C-N | [CH2]N(C)C + CN(C)c1cccc(S([NH])(=O)=O)c1 | 350.9 |
| C-N | methyl radical ([CH3]) + C[N]CNS(=O)(=O)c1cccc(N(C)C)c1 | 336.5 |
| C-N | C[N]C + [CH2]NS(=O)(=O)c1cccc(N(C)C)c1 | 324.7 |
| N-S | CN(C)C[NH] + CN(C)c1cccc([S](=O)=O)c1 | 311.2 |
| C-N | C[N]c1cccc(S(=O)(=O)NCN(C)C)c1 + methyl radical ([CH3]) | 300.0 |